Molecules in contact (computed, gas phase, best geometry found, against the relaxed molecules far apart, ±0.1 kcal/mol)

pair: binding energy (kcal/mol)
- CO[C@@H](C)C#N with CCO (ethanol): 5.0
- C/C=C(/O)CN with CNC (dimethylamine): 7.8
- COC/C=C/F with F (hydrogen fluoride): 9.9
- O=C[O-] (formate) with C1CO1 (ethylene oxide): 10.3